Relaxed molecules, computed positions (nm). Atoms in the order of the SMILES, hydrogens last

C=CC[C@@H](C)C=O

Double bonds: C1=C2, C6=O7

Angles: C1–C2–C3 125°, C2–C3–C4 112°, C3–C4–C5 113°, C3–C4–C6 112°, C5–C4–C6 109°, C4–C6–O7 125°

atom x y z
C1 0.0356 -0.1500 0.2127
C2 0.0612 -0.0322 0.1562
C3 -0.0367 0.0460 0.0745
C4 0.0115 0.0668 -0.0687
C5 0.0222 -0.0637 -0.1476
C6 -0.0773 0.1622 -0.1444
O7 -0.1756 0.2158 -0.0992
H8 0.1103 -0.2020 0.2710
H9 -0.0614 -0.1970 0.2026
H10 0.1596 0.0119 0.1688
H11 -0.0538 0.1437 0.1199
H12 -0.1332 -0.0049 0.0729
H13 0.1108 0.1136 -0.0675
H14 -0.0744 -0.1142 -0.1504
H15 0.0541 -0.0455 -0.2503
H16 0.0940 -0.1307 -0.1010
H17 -0.0470 0.1805 -0.2492

CN(/C=C/C(N)=O)CC1CCC1

Double bonds: C3=C4, C5=O7

Angles: C1–N2–C3 119°, C1–N2–C8 118°, C3–N2–C8 119°, N2–C3–C4 127°, C3–C4–C5 118°, C4–C5–N6 115°, C4–C5–O7 124°, N6–C5–O7 121°, N2–C8–C9 113°, C8–C9–C10 118°, C8–C9–C12 119°, C10–C9–C12 88°, C9–C10–C11 88°, C10–C11–C12 88°, C9–C12–C11 88°

atom x y z
C1 -0.0078 0.0614 0.2239
N2 -0.0350 -0.0389 0.1237
C3 0.0689 -0.1068 0.0695
C4 0.1990 -0.1004 0.1059
C5 0.2939 -0.1879 0.0362
N6 0.4244 -0.1761 0.0775
O7 0.2635 -0.2638 -0.0546
C8 -0.1581 -0.0264 0.0475
C9 -0.1577 0.0911 -0.0481
C10 -0.2748 0.1044 -0.1479
C11 -0.1727 0.1538 -0.2529
C12 -0.0613 0.0878 -0.1687
H13 0.0499 0.1453 0.1839
H14 0.0486 0.0170 0.3059
H15 -0.1021 0.0989 0.2630
H16 0.0432 -0.1755 -0.0102
H17 0.2350 -0.0328 0.1821
H18 0.4444 -0.1354 0.1669
H19 0.4875 -0.2465 0.0436
H20 -0.1720 -0.1189 -0.0086
H21 -0.2414 -0.0177 0.1178
H22 -0.1452 0.1846 0.0071
H23 -0.3577 0.1698 -0.1216
H24 -0.3139 0.0061 -0.1745
H25 -0.1643 0.2623 -0.2512
H26 -0.1854 0.1206 -0.3557
H27 -0.0433 -0.0149 -0.2008
H28 0.0343 0.1389 -0.1598

CCC/C(O)=C\c1ccc([N+](=O)[O-])cc1

Double bonds: C4=C6, N11=O12
Aromatic bonds: C7:C8, C7:C15, C8:C9, C9:C10, C10:C14, C14:C15

Angles: C1–C2–C3 112°, C2–C3–C4 113°, C3–C4–O5 110°, C3–C4–C6 128°, O5–C4–C6 122°, C4–C6–C7 127°, C6–C7–C8 123°, C6–C7–C15 119°, C8–C7–C15 118°, C7–C8–C9 121°, C8–C9–C10 119°, C9–C10–N11 119°, C9–C10–C14 122°, N11–C10–C14 119°, C10–N11–O12 118°, C10–N11–O13 118°, O12–N11–O13 125°, C10–C14–C15 118°, C7–C15–C14 122°

atom x y z
C1 -0.3421 -0.0945 0.1491
C2 -0.2860 0.0162 0.0614
C3 -0.1594 0.0772 0.1219
C4 -0.1025 0.1871 0.0388
O5 -0.1794 0.2993 0.0493
C6 0.0093 0.1852 -0.0359
C7 0.1000 0.0722 -0.0570
C8 0.0564 -0.0606 -0.0681
C9 0.1464 -0.1642 -0.0878
C10 0.2813 -0.1343 -0.0987
N11 0.3767 -0.2433 -0.1199
O12 0.3328 -0.3573 -0.1245
O13 0.4949 -0.2138 -0.1318
C14 0.3283 -0.0041 -0.0915
C15 0.2370 0.0981 -0.0711
H16 -0.2700 -0.1754 0.1608
H17 -0.4330 -0.1366 0.1064
H18 -0.3660 -0.0568 0.2485
H19 -0.3600 0.0951 0.0480
H20 -0.2635 -0.0225 -0.0383
H21 -0.0841 0.0003 0.1382
H22 -0.1842 0.1200 0.2194
H23 -0.1434 0.3680 -0.0075
H24 0.0395 0.2784 -0.0827
H25 -0.0491 -0.0830 -0.0641
H26 0.1137 -0.2665 -0.0966
H27 0.4339 0.0153 -0.1013
H28 0.2724 0.2001 -0.0646

C#CC[C@@H](C(=O)O)N(C)C

Double bond: C5=O6
Triple bond: C1#C2

Angles: C1–C2–C3 179°, C2–C3–C4 114°, C3–C4–C5 109°, C3–C4–N8 118°, C5–C4–N8 109°, C4–C5–O6 123°, C4–C5–O7 113°, O6–C5–O7 123°, C4–N8–C9 114°, C4–N8–C10 114°, C9–N8–C10 111°

atom x y z
C1 -0.0797 0.2911 0.0934
C2 -0.0871 0.2019 0.0126
C3 -0.0971 0.0946 -0.0858
C4 -0.0750 -0.0451 -0.0266
C5 -0.1069 -0.1506 -0.1339
O6 -0.1902 -0.1352 -0.2190
O7 -0.0357 -0.2626 -0.1207
N8 0.0556 -0.0749 0.0321
C9 0.1674 -0.0192 -0.0433
C10 0.0665 -0.0438 0.1741
H11 -0.0737 0.3699 0.1644
H12 -0.1961 0.0952 -0.1313
H13 -0.0262 0.1124 -0.1667
H14 -0.1493 -0.0608 0.0519
H15 0.0260 -0.2423 -0.0469
H16 0.2600 -0.0609 -0.0042
H17 0.1592 -0.0473 -0.1482
H18 0.1729 0.0899 -0.0360
H19 -0.0161 -0.0902 0.2277
H20 0.1596 -0.0858 0.2119
H21 0.0658 0.0636 0.1942